A distorted molecule, computed positions (Å) and forces (eV/Å, ±0.009). Atoms in the order of the SMILES, hydrogens last

# COC/C=C/[C@H]1C[C@H]1c1ccc(F)cc1

Energy above the relaxed shape: 0.551 eV

{"atoms": ["C", "O", "C", "C", "C", "C", "C", "C", "C", "C", "C", "C", "F", "C", "C", "H", "H", "H", "H", "H", "H", "H", "H", "H", "H", "H", "H", "H", "H", "H"],
 "positions": [[-2.083, 1.099, -2.266], [-1.745, 0.384, -3.412], [-0.36, -0.136, -3.236], [-0.254, -1.236, -2.248], [0.471, -1.058, -1.113], [0.666, -2.089, -0.097], [1.93, -2.145, 0.733], [0.673, -1.697, 1.376], [0.462, -0.215, 1.745], [1.454, 0.584, 2.179], [1.252, 1.917, 2.489], [-0.032, 2.4, 2.394], [-0.304, 3.704, 2.709], [-1.101, 1.656, 1.985], [-0.854, 0.303, 1.626], [-3.113, 1.501, -2.439], [-1.416, 2.011, -2.135], [-2.083, 0.569, -1.296], [0.3, 0.682, -3.037], [-0.116, -0.542, -4.286], [-0.82, -2.116, -2.397], [1.048, -0.144, -0.964], [0.156, -3.042, -0.306], [2.306, -3.102, 1.007], [2.662, -1.394, 0.469], [0.169, -2.406, 2.04], [2.447, 0.183, 2.262], [1.988, 2.552, 2.85], [-2.092, 2.071, 1.889], [-1.64, -0.304, 1.292]],
 "forces": [[-0.921, 2.207, 0.458], [1.858, -0.999, 0.722], [-1.473, -1.111, -2.929], [1.007, 1.647, 1.554], [0.039, -0.341, -1.024], [-0.712, -0.901, 0.34], [-0.072, 0.405, -0.45], [-0.51, 1.312, 0.534], [-2.45, -2.272, -1.005], [1.705, 0.748, 0.36], [-1.505, -0.4, -0.152], [-0.305, 1.405, 0.271], [0.493, -0.596, -0.065], [-0.305, -2.118, -0.866], [1.553, 1.804, 0.991], [0.782, -0.388, 0.211], [-0.518, -0.938, -0.123], [0.14, -0.247, -0.6], [0.409, 0.573, 0.347], [-0.306, 0.653, 1.501], [-0.45, -0.835, -0.224], [-0.298, -0.002, -0.141], [0.383, 0.476, 0.094], [0.308, -0.475, 0.026], [0.069, -0.056, 0.177], [0.252, 0.3, -0.225], [0.3, -0.121, 0.068], [1.385, 0.899, 0.475], [0.076, 0.131, 0.111], [-0.933, -0.763, -0.438]]}